# Bonds broken and formed, calculated (gas phase, 298.15 K, bond dissociation enthalpies in kJ/mol, from a machine-learned potential, ±3 kJ/mol)

CC(=O)NC=C=CCc1cccs1 + OO (hydrogen peroxide) -> CC(=O)NC=C=CO + OCc1cccs1 (2-hydroxymethylthiophene)
Broken: C-C in CC(=O)NC=C=CCc1cccs1 253.8, O-O in OO (hydrogen peroxide) 209.5
Formed: C-O in CC(=O)NC=C=CO 342.8, C-O in OCc1cccs1 (2-hydroxymethylthiophene) 329.6
ΔH = 463.3 - 672.4 = -209.1 kJ/mol

CC(C)(C)c1nc2ccc(C(N)=O)cc2[nH]1 + ClCl (chlorine) -> CC(C)(CCl)c1nc2ccc(C(N)=O)cc2[nH]1 + Cl (hydrogen chloride)
Broken: C-H in CC(C)(C)c1nc2ccc(C(N)=O)cc2[nH]1 426.3, Cl-Cl in ClCl (chlorine) 242.0
Formed: C-Cl in CC(C)(CCl)c1nc2ccc(C(N)=O)cc2[nH]1 357.9, H-Cl in Cl (hydrogen chloride) 431.1
ΔH = 668.3 - 789.0 = -120.7 kJ/mol